Computed bonds broken and formed (gas phase, 298.15 K, bond dissociation enthalpies in kJ/mol, machine-learned potential, ±2 kJ/mol)

C=C(C)C(C)OS(C)(=O)=O + Br -> CBr + C=CC(C)OS(C)(=O)=O; broken C-C in C=C(C)C(C)OS(C)(=O)=O 426.6, Br-H in Br 364.7; formed C-Br in CBr 293.5, C-H in C=CC(C)OS(C)(=O)=O 460.3; ΔH 791.3 - 753.8 = 37.5 kJ/mol

CC(=O)OCS(=O)(=O)NCc1ccccc1 + N -> CC(=O)OCS(=O)(=O)NCN + c1ccccc1; broken C-C in CC(=O)OCS(=O)(=O)NCc1ccccc1 411.7, N-H in N 448.6; formed C-N in CC(=O)OCS(=O)(=O)NCN 353.8, C-H in c1ccccc1 471.0; ΔH 860.3 - 824.8 = 35.5 kJ/mol